Isomers, calculated (gas phase, 298.15 K, ±1.1 kJ/mol)

C8H13NO:

isomer: enthalpy above the lowest of these (kJ/mol)
C1C[C@@H]2O[C@@H]3CC[C@@H]3[C@@H]2N1: 0
C1C[C@@H]2O[C@@H]3CC[C@@H]3[C@H]2N1: 55
C1C[C@@H]2O[C@H]3CC[C@@H]3[C@@H]2N1: 94
C1C[C@@H]2O[C@@H]3CC[C@H]3[C@@H]2N1: 97

C14H21FN4OS2:

CC(C)(C)[C@@H]1SCSCCC[C@@H]1NC(=O)c1nnncc1F: 0
CC(C)(C)[C@@H]1SCSCCC[C@H]1NC(=O)c1nnncc1F: 14